Electron affinities of radicals (computed, isolated molecules, 298.15 K, ±0.02 eV)

radical: anion; electron affinity (eV)
CC(C[CH]C#N)c1ccccc1: CC(C[CH-]C#N)c1ccccc1; 1.550
CC(C[CH]C#N)S(C)(=O)=O: CC(C[CH-]C#N)S(C)(=O)=O; 1.943
C[C](CCC(=O)O)C(=O)O: C[C-](CCC(=O)O)C(=O)O; 2.117
CC(C[CH]C(=O)O)C(=O)OO: CC(C[CH-]C(=O)O)C(=O)OO; 2.161
C[C](CCC#N)S(C)(=O)=O: C[C-](CCC#N)S(C)(=O)=O; 2.184
CC(CCC(=O)O)C(=O)O[O]: CC(CCC(=O)O)C(=O)O[O-]; 2.409
CC(C[CH]C(=O)O)C(=O)O: CC(C[CH-]C(=O)O)C(=O)O; 2.471
C[C](CCC(=O)O)C(=O)OO: C[C-](CCC(=O)O)C(=O)OO; 2.566
[CH2]S(=O)(=O)C(C)CCC#N: [CH2-]S(=O)(=O)C(C)CCC#N; 2.644
CC(CCC([O])=O)C(=O)OO: CC(CCC(=O)[O-])C(=O)OO; 4.022
CC(CCC(=O)O)C([O])=O: CC(CCC(=O)O)C(=O)[O-]; 4.220
CC(CCC([O])=O)C(=O)O: CC(CCC(=O)[O-])C(=O)O; 4.352